Conformers (calculated, isolated molecules, atoms numbered as in the SMILES, hydrogens last, ±0.4 kJ/mol)

CP(C)/C=C/C=C\C=C/[SiH3]

conformer,shape,energy above the lowest (kJ/mol)
1,C1-P2-C4-C5 -132°; C4-C5-C6-C7 179°; C6-C7-C8-C9 -179°,0.00
2,C1-P2-C4-C5 129°; C4-C5-C6-C7 179°; C6-C7-C8-C9 -177°,0.27
3,C1-P2-C4-C5 122°; C4-C5-C6-C7 -173°; C6-C7-C8-C9 50°,8.67
4,C1-P2-C4-C5 -117°; C4-C5-C6-C7 -169°; C6-C7-C8-C9 50°,9.70
5,C1-P2-C4-C5 129°; C4-C5-C6-C7 39°; C6-C7-C8-C9 -170°,12.74

CP(C)/C=C/C=C\C=C\[SiH3]

conformer,shape,energy above the lowest (kJ/mol)
1,C1-P2-C4-C5 -130°; C4-C5-C6-C7 180°; C6-C7-C8-C9 179°,0.00
2,C1-P2-C4-C5 49°; C4-C5-C6-C7 -180°; C6-C7-C8-C9 180°,11.82
3,C1-P2-C4-C5 -134°; C4-C5-C6-C7 41°; C6-C7-C8-C9 -173°,12.25
4,C1-P2-C4-C5 129°; C4-C5-C6-C7 -175°; C6-C7-C8-C9 40°,13.54

C=C(C)CC(=N)c1ccc([N+](=O)[O-])cc1

conformer,shape,energy above the lowest (kJ/mol)
1,C1-C2-C4-C5 -103°; C2-C4-C5-N6 18°; C4-C5-C7-C8 -13°; C9-C10-N11-O12 176°,0.00
2,C1-C2-C4-C5 -10°; C2-C4-C5-N6 98°; C4-C5-C7-C8 12°; C9-C10-N11-O12 -179°,2.97
3,C1-C2-C4-C5 132°; C2-C4-C5-N6 112°; C4-C5-C7-C8 171°; C9-C10-N11-O12 2°,3.00
4,C1-C2-C4-C5 125°; C2-C4-C5-N6 124°; C4-C5-C7-C8 144°; C9-C10-N11-O12 -180°,6.87

CN(C)c1cccc(C[N+](=O)[O-])c1

conformer,shape,energy above the lowest (kJ/mol)
1,C1-N2-C4-C5 -17°; C7-C8-C9-N10 95°; C8-C9-N10-O11 86°,0.00
2,C1-N2-C4-C5 -18°; C7-C8-C9-N10 -99°; C8-C9-N10-O11 -87°,0.40